**Computed reaction enthalpies from bond strengths (gas phase, 298.15 K, bond dissociation enthalpies in kJ/mol, machine-learned potential, ±2 kJ/mol)**

CC(=O)OCOC(=O)C(O)O + N -> NO + CC(=O)OCOC(=O)CO; broken O-C in CC(=O)OCOC(=O)C(O)O 356, N-H in N 449; formed O-N in NO 266, C-H in CC(=O)OCOC(=O)CO 357; ΔH 805 - 623 = 182 kJ/mol